## Vibrations, computed (gas phase, harmonic)

### CC(C)(C)/C(=N\OC(F)F)c1nnno1, C7H10F2N4O2

Harmonic vibrations (cm^-1): 17, 40, 43, 53, 83, 128, 153, 212, 240, 259, 278, 288, 292, 321, 350, 376, 391, 407, 475, 529, 555, 660, 677, 687, 699, 725, 788, 854, 957, 960, 962, 971, 974, 1033, 1049, 1059, 1063, 1112, 1137, 1173, 1199, 1247, 1264, 1277, 1381, 1391, 1404, 1406, 1409, 1429, 1439, 1486, 1497, 1499, 1509, 1516, 1532, 1584, 1661, 3037, 3042, 3045, 3110, 3114, 3117, 3142, 3150, 3157, 3166
Zero-point energy: 5.037 eV
Entropy at 298.15 K (vibrations below 60 cm^-1 counted as 60): 512.0 J/(mol K)
Rotational constants (GHz): 0.888, 0.385, 0.307

### CC(C)(C)/C(=N/O/C=N/O)[C@@H]1O[C@@](S)(C(=O)O)[C@@H]1F, C10H15FN2O5S

Harmonic vibrations (cm^-1): 23, 36, 46, 56, 63, 74, 93, 119, 138, 163, 189, 217, 232, 232, 243, 261, 274, 298, 299, 301, 323, 344, 347, 352, 376, 394, 404, 418, 440, 459, 514, 541, 569, 587, 638, 661, 704, 766, 809, 845, 889, 913, 937, 944, 949, 955, 961, 972, 988, 1021, 1048, 1052, 1058, 1062, 1112, 1165, 1196, 1203, 1230, 1246, 1257, 1261, 1275, 1277, 1344, 1365, 1378, 1386, 1398, 1404, 1431, 1434, 1484, 1493, 1498, 1510, 1514, 1534, 1664, 1722, 1827, 2715, 3035, 3036, 3043, 3080, 3107, 3108, 3120, 3131, 3140, 3148, 3159, 3191, 3770, 3856
Zero-point energy: 6.995 eV
Entropy at 298.15 K (vibrations below 60 cm^-1 counted as 60): 622.4 J/(mol K)
Rotational constants (GHz): 0.414, 0.246, 0.185

### CC(C)(C)/C(=N/O/C=N/O)[C@@H]1O[C@](S)(C(=O)O)[C@H]1F, C10H15FN2O5S

Harmonic vibrations (cm^-1): 17, 30, 47, 51, 61, 71, 85, 121, 144, 164, 187, 211, 223, 238, 245, 247, 255, 268, 280, 301, 303, 309, 337, 349, 360, 389, 395, 421, 445, 489, 506, 546, 584, 609, 636, 665, 691, 737, 788, 830, 884, 903, 935, 947, 955, 960, 970, 975, 1020, 1037, 1049, 1058, 1063, 1071, 1114, 1154, 1179, 1208, 1226, 1245, 1254, 1262, 1271, 1275, 1337, 1350, 1392, 1397, 1404, 1424, 1430, 1433, 1484, 1493, 1497, 1511, 1514, 1534, 1663, 1723, 1819, 2711, 3036, 3037, 3044, 3059, 3107, 3108, 3121, 3132, 3138, 3150, 3150, 3188, 3764, 3857
Zero-point energy: 6.984 eV
Entropy at 298.15 K (vibrations below 60 cm^-1 counted as 60): 627.1 J/(mol K)
Rotational constants (GHz): 0.423, 0.247, 0.182